# Reaction thermochemistry (calculated, isolated molecules, 298.15 K, ±0.7 kcal/mol)

| reaction | type | heat of reaction (kcal/mol) |
| --- | --- | --- |
| COC(=O)c1ccc(C(C)=O)o1 + C#N (hydrogen cyanide) ⇌ COC(=O)c1ccc(C(C)(O)C#N)o1 | addition of hydrogen cyanide to the carbonyl group | -6.3 |
| COC(=O)C1([N+](=O)[O-])CCOC1 + O (water) ⇌ CO (methanol) + O=C(O)C1([N+](=O)[O-])CCOC1 | hydrolysis of the C(=O)-O bond | 6.0 |
| Nc1cccc(C=CCO)c1 + ClCl (chlorine) ⇌ Nc1cccc(C=CC(O)Cl)c1 + Cl (hydrogen chloride) | chlorination of a saturated carbon | -33.3 |
| COOC1CC(S)CO1 + ClCl (chlorine) ⇌ COOC1OCC(S)C1Cl + Cl (hydrogen chloride) | chlorination of a saturated carbon | -27.6 |
| CCC(C)(C)c1ccco1 + ClCl (chlorine) ⇌ CCC(C)(CCl)c1ccco1 + Cl (hydrogen chloride) | chlorination of a saturated carbon | -27.8 |
| NC(=O)C1CCC(C=O)CC1 + C (methane) ⇌ C=O (formaldehyde) + CC1CCC(C(N)=O)CC1 | exchange of groups with methane | 10.1 |
| NC(=O)c1cccc(CO)c1 + O (water) ⇌ N (ammonia) + O=C(O)c1cccc(CO)c1 | hydrolysis of the C(=O)-N bond | -0.1 |